Enthalpies of homolysis, calculated (gas phase, 298.15 K, some bonds left out, machine-learned potential, ±3 kJ/mol):

C=CC(CC(C=C)P(C)C)c1ccncc1

| bond | radicals formed | enthalpy of homolysis (kJ/mol) |
| --- | --- | --- |
| C-H | C=CC(CC(C=C)P(C)C)c1[c]cncc1 + [H] | 471.6 |
| C-H | [CH]=CC(CC(C=C)P(C)C)c1ccncc1 + [H] | 465.7 |
| C-H | [CH]=CC(CC(C=C)c1ccncc1)P(C)C + [H] | 465.7 |
| C-H | C=[C]C(CC(C=C)P(C)C)c1ccncc1 + [H] | 450.5 |
| C-H | C=[C]C(CC(C=C)c1ccncc1)P(C)C + [H] | 449.8 |
| C-H | C=CC(CC(C=C)P(C)C)c1c[c]ncc1 + [H] | 449.1 |
| C-H | C=CC([CH]C(C=C)P(C)C)c1ccncc1 + [H] | 415.0 |
| C-H | [CH2]P(C)C(C=C)CC(C=C)c1ccncc1 + [H] | 408.6 |
| C-C | C=CC(C[CH]P(C)C)c1ccncc1 + [CH]=C | 404.1 |
| C-C | [CH]=C + C=CC(C[CH]c1ccncc1)P(C)C | 376.6 |
| C-C | C=C[CH]CC(C=C)P(C)C + [c]1ccncc1 | 372.0 |
| C-H | C=C[C](CC(C=C)c1ccncc1)P(C)C + [H] | 354.5 |
| C-H | C=C[C](CC(C=C)P(C)C)c1ccncc1 + [H] | 340.2 |
| C-C | [CH2]C(C=C)c1ccncc1 + C=C[CH]P(C)C | 314.2 |
| C-P | C=CC(CC(C=C)c1ccncc1)[P]C + [CH3] | 310.5 |
| C-C | C=C[CH]c1ccncc1 + [CH2]C(C=C)P(C)C | 282.4 |
| C-P | C=C[CH]CC(C=C)c1ccncc1 + C[P]C | 249.5 |

C=CC(CC(C=C)S(C)(=O)=O)C(F)(F)F

| bond | radicals formed | enthalpy of homolysis (kJ/mol) |
| --- | --- | --- |
| C-F | C=CC(CC(C=C)S(C)(=O)=O)[C](F)F + [F] | 534.1 |
| C-H | [CH]=CC(CC(C=C)S(C)(=O)=O)C(F)(F)F + [H] | 466.5 |
| C-H | [CH]=CC(CC(C=C)C(F)(F)F)S(C)(=O)=O + [H] | 464.3 |
| C-H | C=[C]C(CC(C=C)C(F)(F)F)S(C)(=O)=O + [H] | 457.8 |
| C-H | C=[C]C(CC(C=C)S(C)(=O)=O)C(F)(F)F + [H] | 456.3 |
| C-H | [CH2]S(=O)(=O)C(C=C)CC(C=C)C(F)(F)F + [H] | 437.2 |
| C-C | [CH]=C + C=CC(C[CH]C(F)(F)F)S(C)(=O)=O | 423.9 |
| C-C | C=CC(C[CH]S(C)(=O)=O)C(F)(F)F + [CH]=C | 422.7 |
| C-H | C=CC([CH]C(C=C)S(C)(=O)=O)C(F)(F)F + [H] | 409.5 |
| C-H | C=C[C](CC(C=C)S(C)(=O)=O)C(F)(F)F + [H] | 358.2 |
| C-C | C=C[CH]CC(C=C)S(C)(=O)=O + F[C](F)F | 355.3 |
| C-H | C=C[C](CC(C=C)C(F)(F)F)S(C)(=O)=O + [H] | 354.8 |
| C-C | [CH2]C(C=C)C(F)(F)F + C=C[CH]S(C)(=O)=O | 325.9 |
| C-C | C=C[CH]C(F)(F)F + [CH2]C(C=C)S(C)(=O)=O | 318.7 |
| C-S | C=CC(CC(C=C)C(F)(F)F)[S](=O)=O + [CH3] | 302.2 |
| C-S | C=C[CH]CC(C=C)C(F)(F)F + C[S](=O)=O | 243.3 |

C=CC(CC(C=C)S(C)(=O)=O)c1ccc(N)cc1

| bond | radicals formed | enthalpy of homolysis (kJ/mol) |
| --- | --- | --- |
| C-H | C=CC(CC(C=C)S(C)(=O)=O)c1c[c]c(N)cc1 + [H] | 473.3 |
| C-H | C=CC(CC(C=C)S(C)(=O)=O)c1[c]cc(N)cc1 + [H] | 470.6 |
| C-H | [CH]=CC(CC(C=C)c1ccc(N)cc1)S(C)(=O)=O + [H] | 468.1 |
| C-H | [CH]=CC(CC(C=C)S(C)(=O)=O)c1ccc(N)cc1 + [H] | 463.8 |
| C-H | C=[C]C(CC(C=C)c1ccc(N)cc1)S(C)(=O)=O + [H] | 461.1 |
| C-H | C=[C]C(CC(C=C)S(C)(=O)=O)c1ccc(N)cc1 + [H] | 450.2 |
| C-H | [CH2]S(=O)(=O)C(C=C)CC(C=C)c1ccc(N)cc1 + [H] | 437.9 |
| C-N | C=CC(CC(C=C)S(C)(=O)=O)c1cc[c]cc1 + [NH2] | 436.4 |
| C-C | C=CC(C[CH]S(C)(=O)=O)c1ccc(N)cc1 + [CH]=C | 426.5 |
| C-H | C=CC([CH]C(C=C)S(C)(=O)=O)c1ccc(N)cc1 + [H] | 421.3 |
| N-H | C=CC(CC(C=C)S(C)(=O)=O)c1ccc([NH])cc1 + [H] | 379.8 |
| C-C | C=C[CH]CC(C=C)S(C)(=O)=O + Nc1cc[c]cc1 | 377.2 |
| C-C | [CH]=C + C=CC(C[CH]c1ccc(N)cc1)S(C)(=O)=O | 365.9 |
| C-H | C=C[C](CC(C=C)c1ccc(N)cc1)S(C)(=O)=O + [H] | 364.6 |
| C-C | [CH2]C(C=C)c1ccc(N)cc1 + C=C[CH]S(C)(=O)=O | 334.3 |
| C-H | C=C[C](CC(C=C)S(C)(=O)=O)c1ccc(N)cc1 + [H] | 327.8 |
| C-S | C=CC(CC(C=C)[S](=O)=O)c1ccc(N)cc1 + [CH3] | 300.3 |
| C-C | C=C[CH]c1ccc(N)cc1 + [CH2]C(C=C)S(C)(=O)=O | 285.7 |
| C-S | C=C[CH]CC(C=C)c1ccc(N)cc1 + C[S](=O)=O | 250.7 |

C=CC(CC(C=C)S(C)(=O)=O)c1ccccc1

| bond | radicals formed | enthalpy of homolysis (kJ/mol) |
| --- | --- | --- |
| C-H | C=CC(CC(C=C)S(C)(=O)=O)c1c[c]ccc1 + [H] | 471.0 |
| C-H | C=CC(CC(C=C)S(C)(=O)=O)c1cc[c]cc1 + [H] | 469.6 |
| C-H | C=CC(CC(C=C)S(C)(=O)=O)c1[c]cccc1 + [H] | 466.9 |
| C-H | [CH]=CC(CC(C=C)c1ccccc1)S(C)(=O)=O + [H] | 465.1 |
| C-H | C=[C]C(CC(C=C)c1ccccc1)S(C)(=O)=O + [H] | 461.4 |
| C-H | [CH]=CC(CC(C=C)S(C)(=O)=O)c1ccccc1 + [H] | 461.0 |
| C-H | C=[C]C(CC(C=C)S(C)(=O)=O)c1ccccc1 + [H] | 452.5 |
| C-C | C=CC(C[CH]S(C)(=O)=O)c1ccccc1 + [CH]=C | 421.7 |
| C-H | C=CC([CH]C(C=C)S(C)(=O)=O)c1ccccc1 + [H] | 411.6 |
| C-C | [CH]=C + C=CC(C[CH]c1ccccc1)S(C)(=O)=O | 370.4 |
| C-C | C=C[CH]CC(C=C)S(C)(=O)=O + [c]1ccccc1 | 369.9 |
| C-H | C=C[C](CC(C=C)c1ccccc1)S(C)(=O)=O + [H] | 364.2 |
| C-H | C=C[C](CC(C=C)S(C)(=O)=O)c1ccccc1 + [H] | 330.5 |
| C-C | [CH2]C(C=C)c1ccccc1 + C=C[CH]S(C)(=O)=O | 330.3 |
| C-S | C=CC(CC(C=C)[S](=O)=O)c1ccccc1 + [CH3] | 297.9 |
| C-C | C=C[CH]c1ccccc1 + [CH2]C(C=C)S(C)(=O)=O | 284.8 |
| C-S | C=C[CH]CC(C=C)c1ccccc1 + C[S](=O)=O | 247.6 |